Calculated positions (bohr), relaxed molecules. Atoms in the order of the SMILES, hydrogens last

24
C7H12O4S
C 1.620 -1.649 7.342
C 0.926 -1.812 4.929
C 1.236 0.259 3.040
C -1.254 1.170 1.908
O -0.531 2.364 -0.404
C 1.338 0.872 -1.496
O 0.216 -1.052 -3.094
S -0.695 -0.269 -5.849
C -3.709 1.006 -5.288
O -0.963 -2.583 -7.175
O 0.914 1.685 -6.769
C 2.686 -0.529 0.642
H 2.486 0.049 8.080
H 1.347 -3.204 8.636
H 0.067 -3.542 4.236
H 2.175 1.865 3.923
H -2.234 2.565 3.053
H -2.519 -0.421 1.525
H 2.508 2.062 -2.685
H -3.511 2.616 -4.035
H -4.884 -0.454 -4.456
H -4.448 1.575 -7.118
H 2.552 -2.554 0.317
H 4.673 -0.021 0.735

Bonds of each atom but hydrogen, with their lengths:
C1: C2 2.516, H13 2.044, H14 2.041
C2: C1 2.516, C3 2.820, H15 2.052
C3: C2 2.820, C4 2.883, C12 2.911, H16 2.059
C4: C3 2.883, O5 2.701, H17 2.054, H18 2.068
O5: C4 2.701, C6 2.629
C6: O5 2.629, O7 2.741, C12 2.890, H19 2.049
O7: C6 2.741, S8 3.006
S8: O7 3.006, C9 3.320, O10 2.680, O11 2.693
C9: S8 3.320, H20 2.050, H21 2.050, H22 2.054
O10: S8 2.680
O11: S8 2.693
C12: C3 2.911, C6 2.890, H23 2.055, H24 2.053

Double bonds: C1=C2, S8=O10, S8=O11

SMILES: C=C[C@@H]1CO[C@H](OS(C)(=O)=O)C1


22
C8H10O3S
O 3.043 -3.922 3.228
C 4.848 -3.447 1.941
O 7.179 -4.358 2.428
C 4.886 -1.809 -0.399
C 2.388 -0.674 -1.029
C 0.716 -1.447 -2.834
C -1.519 0.048 -2.902
C -1.519 1.952 -1.156
C -3.581 3.796 -0.584
C -5.111 3.011 1.731
O -6.306 0.647 1.396
S 1.227 1.893 0.593
H 7.023 -5.392 3.922
H 6.345 -0.377 -0.130
H 5.527 -2.992 -1.960
H 1.078 -3.027 -4.075
H -3.065 -0.253 -4.199
H -2.807 5.683 -0.268
H -4.839 3.896 -2.213
H -3.886 2.985 3.398
H -6.617 4.371 2.064
H -5.012 -0.580 1.048

Bonds of each atom but hydrogen, with their lengths:
O1: C2 2.267
C2: O1 2.267, O3 2.550, C4 2.857
O3: C2 2.550, H13 1.824
C4: C2 2.857, C5 2.815, H14 2.062, H15 2.061
C5: C4 2.815, C6 2.579, S12 3.251
C6: C5 2.579, C7 2.690, H16 2.041
C7: C6 2.690, C8 2.583, H17 2.040
C8: C7 2.583, C9 2.825, S12 3.256
C9: C8 2.825, C10 2.884, H18 2.064, H19 2.061
C10: C9 2.884, O11 2.670, H20 2.069, H21 2.056
O11: C10 2.670, H22 1.817
S12: C5 3.251, C8 3.256

Double bond: O1=C2
Aromatic bonds: C5:C6, C5:S12, C6:C7, C7:C8, C8:S12

SMILES: O=C(O)Cc1ccc(CCO)s1